**Calculated bonds broken and formed (isolated molecules, 298.15 K, bond dissociation enthalpies in kJ/mol, ±3 kJ/mol)**

C#CCCCCN(C)C + hydrogen peroxide, OO -> hydroxyacetylene, C#CO + CN(C)CCCCO
Broken: C-C in C#CCCCCN(C)C 525.2, O-O in hydrogen peroxide, OO 209.5
Formed: C-O in hydroxyacetylene, C#CO 512.3, C-O in CN(C)CCCCO 408.8
ΔH = 734.7 - 921.1 = -186.4 kJ/mol

CCOC1(C(C)C)CCCC1C(=O)n1ccc(Cl)c1 + hydrogen chloride, Cl -> CCOC1(C(C)C)CCCC1C(=O)n1cc(Cl)cc1Cl + hydrogen, [H][H]
Broken: C-H in CCOC1(C(C)C)CCCC1C(=O)n1ccc(Cl)c1 498.9, Cl-H in hydrogen chloride, Cl 431.1
Formed: C-Cl in CCOC1(C(C)C)CCCC1C(=O)n1cc(Cl)cc1Cl 394.7, H-H in hydrogen, [H][H] 435.4
ΔH = 930.0 - 830.1 = 99.9 kJ/mol